Geometry and vibrations of C#CCC[C@H]([SiH3])C=O, C6H10OSi, computed (gas phase, Å, at the energy minimum)

Harmonic vibrations (cm^-1): 40, 80, 111, 129, 164, 191, 248, 286, 332, 350, 539, 546, 630, 641, 652, 681, 745, 828, 874, 925, 945, 962, 965, 991, 1018, 1064, 1124, 1146, 1212, 1256, 1341, 1368, 1391, 1424, 1481, 1490, 1759, 2172, 2255, 2264, 2267, 2927, 3025, 3047, 3058, 3099, 3106, 3464
Zero-point energy: 86.6 kcal/mol
Entropy at 298.15 K (vibrations below 60 cm^-1 counted as 60): 414.2 J/(mol K)
Rotational constants (GHz): 2.257, 1.066, 0.868

18
C#CCC[C@H]([SiH3])C=O
C -2.197 -0.888 -0.207
C -2.695 -1.729 0.498
H -0.863 1.374 0.591
C -1.556 0.139 -1.028
H -1.149 -0.318 -1.930
H 3.000 -0.091 1.693
C -0.435 0.866 -0.274
H -3.147 -2.471 1.108
H 2.100 -1.512 -0.716
H 0.278 -0.915 0.751
C 1.465 -0.643 -0.964
Si 1.871 0.799 1.360
H 1.133 1.147 2.588
H -2.307 0.862 -1.346
C 0.682 -0.073 0.176
H 2.382 2.026 0.721
H -0.016 1.626 -0.933
O 1.455 -0.199 -2.089